Calculated enthalpies of isomers (isolated molecules, 298.15 K):

**C20H28ClNO2 (±0.3 kcal/mol)**

isomer                                                           relative enthalpy (kcal/mol)
C[C@@H]1C[C@@H](NC(=O)[C@@H]2CCC[C@H](Cl)C2)C[C@H]1COc1ccccc1    0.0
C[C@@H]1C[C@@H](NC(=O)[C@@H]2CCC[C@@H](Cl)C2)C[C@@H]1COc1ccccc1  2.5
C[C@@H]1C[C@@H](NC(=O)[C@H]2CCC[C@@H](Cl)C2)C[C@@H]1COc1ccccc1   2.9
C[C@@H]1C[C@@H](NC(=O)[C@@H]2CCC[C@H](Cl)C2)C[C@@H]1COc1ccccc1   5.1

**C4H7F4N (±0.4 kcal/mol)**

isomer                relative enthalpy (kcal/mol)
NC[C@@H](F)CC(F)(F)F  0.0
NCC[C@@H](F)C(F)(F)F  3.4

**C14H23N3O (±0.3 kcal/mol)**

isomer                                         relative enthalpy (kcal/mol)
C=C[C@@H]1NC[C@@H](C)[C@@H]1CNc1c[nH]c(OCC)c1  0.0
C=C[C@@H]1NC[C@H](C)[C@H]1CNc1c[nH]c(OCC)c1    0.3
C=C[C@@H]1NC[C@H](C)[C@@H]1CNc1c[nH]c(OCC)c1   1.0
C=C[C@@H]1NC[C@@H](C)[C@H]1CNc1c[nH]c(OCC)c1   2.0

**C12H16N2O2 (±0.7 kcal/mol)**

isomer                             relative enthalpy (kcal/mol)
CCO[C@@H]1Cc2ccncc2[C@@H]1NC(C)=O  0.0
O=C(Cc1ccncn1)[C@@H]1CCCCOC1       19.1
O=C[C@@]1(CCc2cnccn2)CCCCO1        21.7
C#Cc1ccc(O[C@@H](C)NN)c(CCO)c1     69.9

**C10H8N8O2S (±0.3 kcal/mol)**

isomer                                             relative enthalpy (kcal/mol)
N#C[C@@](O)(c1ncns1)[C@H]1N[C@@H]1C(=O)Nc1nccnn1   0.0
N#C[C@@](O)(c1ncns1)[C@@H]1N[C@H]1C(=O)Nc1nccnn1   0.5
N#C[C@@](O)(c1ncns1)[C@H]1N[C@H]1C(=O)Nc1nccnn1    4.4
N#C[C@@](O)(c1ncns1)[C@@H]1N[C@@H]1C(=O)Nc1nccnn1  5.1

**C10H16F2O (±0.2 kcal/mol)**

isomer                          relative enthalpy (kcal/mol)
CC(=O)[C@@H]1CCCCC[C@H]1C(F)F   0.0
CC(=O)[C@@H]1CCCCC[C@@H]1C(F)F  1.6